Bonds broken and formed, calculated (gas phase, 298.15 K, bond dissociation enthalpies in kJ/mol, ±2 kJ/mol):

C#Cc1ccc2cccc(C(C)(C)C)c2c1 + ClCl (chlorine) → C#Cc1cc2c(C(C)(C)C)cccc2cc1Cl + Cl (hydrogen chloride): ΔH -118.3 kJ/mol
  broken: C-H in C#Cc1ccc2cccc(C(C)(C)C)c2c1 477.8, Cl-Cl in ClCl (chlorine) 242.0
  formed: C-Cl in C#Cc1cc2c(C(C)(C)C)cccc2cc1Cl 407.0, H-Cl in Cl (hydrogen chloride) 431.1

CCCCCCCN(C)C + CCl (chloromethane) → CCCCCCC + CN(C)CCl: ΔH -31.9 kJ/mol
  broken: C-C in CCCCCCCN(C)C 334.8, C-Cl in CCl (chloromethane) 349.7
  formed: C-C in CCCCCCC 373.8, C-Cl in CN(C)CCl 342.6

O=Cc1ccc(C2CC2)s1 + Cl (hydrogen chloride) → ClC1CC1 (chlorocyclopropane) + O=Cc1cccs1 (2-formylthiophene): ΔH 48.0 kJ/mol
  broken: C-C in O=Cc1ccc(C2CC2)s1 491.7, Cl-H in Cl (hydrogen chloride) 431.1
  formed: C-Cl in ClC1CC1 (chlorocyclopropane) 383.8, C-H in O=Cc1cccs1 (2-formylthiophene) 491.0